Proton affinities, calculated (isolated molecules, 298.15 K, ±0.6 kcal/mol)

CC(=O)CCC(=O)CCO

ion formed: atom | proton affinity (kcal/mol)
CC(=O)CCC(=[OH+])CCO: O | 216.7
CC(=[OH+])CCC(=O)CCO: O | 213.1

CC(=O)CCC(=O)c1ccc(C#N)cc1

CC(=O)CCC(=[OH+])c1ccc(C#N)cc1: O | 210.5
CC(=O)CCC(=O)c1ccc(C#[NH+])cc1: N | 195.1